# Reaction enthalpies from bond strengths, computed (isolated molecules, 298.15 K, bond dissociation enthalpies in kJ/mol, ±2 kJ/mol)

O=CC(O)CO + hydrogen fluoride, F -> O=CC(O)F + methanol, CO
Broken: C-C in O=CC(O)CO 289.9, F-H in hydrogen fluoride, F 570.3
Formed: C-F in O=CC(O)F 405.9, C-H in methanol, CO 401.6
ΔH = 860.2 - 807.5 = 52.7 kJ/mol

O=COc1ccccc1 + hydrogen peroxide, OO -> O=COc1cccc(O)c1 + water, O
Broken: C-H in O=COc1ccccc1 473.0, O-O in hydrogen peroxide, OO 209.5
Formed: C-O in O=COc1cccc(O)c1 467.0, H-O in water, O 496.4
ΔH = 682.5 - 963.4 = -280.9 kJ/mol

CC(C)CSCC=O + hydrogen sulfide, S -> O=CS + CSCC(C)C
Broken: C-C in CC(C)CSCC=O 319.2, S-H in hydrogen sulfide, S 380.5
Formed: C-S in O=CS 309.2, C-H in CSCC(C)C 389.6
ΔH = 699.7 - 698.8 = 0.9 kJ/mol

CC1CC1C(=O)O + hydrogen peroxide, OO -> CC1C(O)C1C(=O)O + water, O
Broken: C-H in CC1CC1C(=O)O 461.8, O-O in hydrogen peroxide, OO 209.5
Formed: C-O in CC1C(O)C1C(=O)O 440.9, H-O in water, O 496.4
ΔH = 671.3 - 937.3 = -266.0 kJ/mol

CC(N)CCCN + hydrogen sulfide, S -> methanethiol, CS + NCCCCN
Broken: C-C in CC(N)CCCN 345.1, S-H in hydrogen sulfide, S 380.5
Formed: C-S in methanethiol, CS 311.1, C-H in NCCCCN 380.9
ΔH = 725.6 - 692.0 = 33.6 kJ/mol